Bond dissociation enthalpies, computed (gas phase, 298.15 K, some bonds left out, ±0.6 kcal/mol)

CC(CCCc1ccccc1)C(C)(C)C:

| bond | radicals formed | bond dissociation enthalpy (kcal/mol) |
| --- | --- | --- |
| C-C | [CH2]CC(C)C(C)(C)C + [CH2]c1ccccc1 | 77.0 |
| C-C | C[CH]CCCc1ccccc1 + C[C](C)C | 81.6 |
| C-C | C[C](C)C(C)CCCc1ccccc1 + [CH3] | 84.3 |
| C-C | C[CH]C(C)(C)C + [CH2]CCc1ccccc1 | 85.7 |
| C-C | [CH3] + CC(C)(C)[CH]CCCc1ccccc1 | 86.1 |
| C-C | [CH2]C(C)C(C)(C)C + [CH2]Cc1ccccc1 | 88.5 |
| C-H | CC(CC[CH]c1ccccc1)C(C)(C)C + [H] | 89.6 |
| C-H | C[C](CCCc1ccccc1)C(C)(C)C + [H] | 96.2 |
| C-H | CC([CH]CCc1ccccc1)C(C)(C)C + [H] | 96.6 |
| C-H | CC(C[CH]Cc1ccccc1)C(C)(C)C + [H] | 97.8 |
| C-H | [CH2]C(CCCc1ccccc1)C(C)(C)C + [H] | 100.3 |
| C-H | [CH2]C(C)(C)C(C)CCCc1ccccc1 + [H] | 101.7 |
| C-C | [CH2]CCC(C)C(C)(C)C + [c]1ccccc1 | 103.1 |
| C-H | CC(CCCc1[c]cccc1)C(C)(C)C + [H] | 112.4 |
| C-H | CC(CCCc1c[c]ccc1)C(C)(C)C + [H] | 112.4 |
| C-H | CC(CCCc1cc[c]cc1)C(C)(C)C + [H] | 112.9 |

CC(CCCc1ccccc1)C(N)=O:

| bond | radicals formed | bond dissociation enthalpy (kcal/mol) |
| --- | --- | --- |
| C-C | [CH2]CC(C)C(N)=O + [CH2]c1ccccc1 | 77.9 |
| C-C | C[CH]C(N)=O + [CH2]CCc1ccccc1 | 83.0 |
| C-C | [CH3] + NC(=O)[CH]CCCc1ccccc1 | 83.7 |
| C-C | C[CH]CCCc1ccccc1 + N[C]=O | 85.8 |
| C-H | CC(CC[CH]c1ccccc1)C(N)=O + [H] | 88.7 |
| C-C | [CH2]C(C)C(N)=O + [CH2]Cc1ccccc1 | 90.9 |
| C-H | C[C](CCCc1ccccc1)C(N)=O + [H] | 91.0 |
| C-H | CC(C[CH]Cc1ccccc1)C(N)=O + [H] | 96.9 |
| C-H | CC([CH]CCc1ccccc1)C(N)=O + [H] | 97.9 |
| C-N | CC([C]=O)CCCc1ccccc1 + [NH2] | 98.5 |
| C-H | [CH2]C(CCCc1ccccc1)C(N)=O + [H] | 101.9 |
| C-C | [CH2]CCC(C)C(N)=O + [c]1ccccc1 | 103.3 |
| N-H | CC(CCCc1ccccc1)C([NH])=O + [H] | 111.5 |
| C-H | CC(CCCc1[c]cccc1)C(N)=O + [H] | 112.4 |
| C-H | CC(CCCc1c[c]ccc1)C(N)=O + [H] | 112.6 |
| C-H | CC(CCCc1cc[c]cc1)C(N)=O + [H] | 112.9 |

CC(CCCc1ccccc1)C1CC1:

| bond | radicals formed | bond dissociation enthalpy (kcal/mol) |
| --- | --- | --- |
| C-C | [CH2]CC(C)C1CC1 + [CH2]c1ccccc1 | 77.0 |
| C-C | C[CH]C1CC1 + [CH2]CCc1ccccc1 | 86.2 |
| C-C | [CH3] + [CH](CCCc1ccccc1)C1CC1 | 86.5 |
| C-H | CC(CC[CH]c1ccccc1)C1CC1 + [H] | 87.9 |
| C-C | [CH2]C(C)C1CC1 + [CH2]Cc1ccccc1 | 89.6 |
| C-H | C[C](CCCc1ccccc1)C1CC1 + [H] | 95.9 |
| C-C | C[CH]CCCc1ccccc1 + [CH]1CC1 | 96.8 |
| C-H | CC([CH]CCc1ccccc1)C1CC1 + [H] | 98.3 |
| C-H | CC(C[CH]Cc1ccccc1)C1CC1 + [H] | 98.4 |
| C-H | [CH2]C(CCCc1ccccc1)C1CC1 + [H] | 101.5 |
| C-C | [CH2]CCC(C)C1CC1 + [c]1ccccc1 | 103.0 |
| C-H | CC(CCCc1ccccc1)[C]1CC1 + [H] | 106.4 |
| C-H | CC(CCCc1ccccc1)C1[CH]C1 + [H] | 108.6 |
| C-H | CC(CCCc1[c]cccc1)C1CC1 + [H] | 112.0 |
| C-H | CC(CCCc1c[c]ccc1)C1CC1 + [H] | 112.4 |
| C-H | CC(CCCc1cc[c]cc1)C1CC1 + [H] | 112.8 |

CC(CCCc1ccccc1)Cc1ccccc1:

| bond | radicals formed | bond dissociation enthalpy (kcal/mol) |
| --- | --- | --- |
| C-C | C[CH]CCCc1ccccc1 + [CH2]c1ccccc1 | 76.9 |
| C-C | [CH2]CC(C)Cc1ccccc1 + [CH2]c1ccccc1 | 78.1 |
| C-C | [CH3] + [CH](CCCc1ccccc1)Cc1ccccc1 | 87.5 |
| C-H | CC(CC[CH]c1ccccc1)Cc1ccccc1 + [H] | 89.1 |
| C-C | C[CH]Cc1ccccc1 + [CH2]CCc1ccccc1 | 89.5 |
| C-H | CC([CH]c1ccccc1)CCCc1ccccc1 + [H] | 90.0 |
| C-C | [CH2]C(C)Cc1ccccc1 + [CH2]Cc1ccccc1 | 90.7 |
| C-H | C[C](CCCc1ccccc1)Cc1ccccc1 + [H] | 96.7 |
| C-H | CC(C[CH]Cc1ccccc1)Cc1ccccc1 + [H] | 98.2 |
| C-H | CC([CH]CCc1ccccc1)Cc1ccccc1 + [H] | 98.4 |
| C-H | [CH2]C(CCCc1ccccc1)Cc1ccccc1 + [H] | 101.4 |
| C-C | [CH2]CCC(C)Cc1ccccc1 + [c]1ccccc1 | 104.1 |
| C-C | [CH2]C(C)CCCc1ccccc1 + [c]1ccccc1 | 104.5 |
| C-H | CC(CCCc1ccccc1)Cc1[c]cccc1 + [H] | 112.2 |
| C-H | CC(CCCc1ccccc1)Cc1c[c]ccc1 + [H] | 112.3 |
| C-H | CC(CCCc1[c]cccc1)Cc1ccccc1 + [H] | 112.4 |
| C-H | CC(CCCc1c[c]ccc1)Cc1ccccc1 + [H] | 112.5 |
| C-H | CC(CCCc1ccccc1)Cc1cc[c]cc1 + [H] | 112.7 |
| C-H | CC(CCCc1cc[c]cc1)Cc1ccccc1 + [H] | 112.8 |

CC(CCCc1ccccc1)N(C)C:

| bond | radicals formed | bond dissociation enthalpy (kcal/mol) |
| --- | --- | --- |
| C-N | C[N]C(C)CCCc1ccccc1 + [CH3] | 76.9 |
| C-N | C[CH]CCCc1ccccc1 + C[N]C | 77.2 |
| C-C | [CH2]CC(C)N(C)C + [CH2]c1ccccc1 | 77.6 |
| C-C | [CH3] + CN(C)[CH]CCCc1ccccc1 | 80.6 |
| C-C | C[CH]N(C)C + [CH2]CCc1ccccc1 | 80.8 |
| C-H | CC(CC[CH]c1ccccc1)N(C)C + [H] | 89.9 |
| C-C | [CH2]C(C)N(C)C + [CH2]Cc1ccccc1 | 89.9 |
| C-H | [CH2]N(C)C(C)CCCc1ccccc1 + [H] | 91.1 |
| C-H | C[C](CCCc1ccccc1)N(C)C + [H] | 91.3 |
| C-H | CC([CH]CCc1ccccc1)N(C)C + [H] | 98.2 |
| C-H | CC(C[CH]Cc1ccccc1)N(C)C + [H] | 98.8 |
| C-H | [CH2]C(CCCc1ccccc1)N(C)C + [H] | 101.9 |
| C-C | [CH2]CCC(C)N(C)C + [c]1ccccc1 | 103.4 |
| C-H | CC(CCCc1[c]cccc1)N(C)C + [H] | 112.2 |
| C-H | CC(CCCc1c[c]ccc1)N(C)C + [H] | 112.3 |
| C-H | CC(CCCc1cc[c]cc1)N(C)C + [H] | 112.9 |

CC(CCCc1ccccc1)O[N+](=O)[O-]:

| bond | radicals formed | bond dissociation enthalpy (kcal/mol) |
| --- | --- | --- |
| N-O | CC([O])CCCc1ccccc1 + O=[N+][O-] | 42.9 |
| C-C | [CH2]CC(C)O[N+](=O)[O-] + [CH2]c1ccccc1 | 78.0 |
| C-O | C[CH]CCCc1ccccc1 + [O][N+](=O)[O-] | 84.7 |
| C-H | CC(CC[CH]c1ccccc1)O[N+](=O)[O-] + [H] | 86.7 |
| C-C | [CH2]C(C)O[N+](=O)[O-] + [CH2]Cc1ccccc1 | 91.2 |
| C-H | CC(C[CH]Cc1ccccc1)O[N+](=O)[O-] + [H] | 98.4 |
| C-H | CC([CH]CCc1ccccc1)O[N+](=O)[O-] + [H] | 99.1 |
| C-H | [CH2]C(CCCc1ccccc1)O[N+](=O)[O-] + [H] | 102.4 |
| C-C | [CH2]CCC(C)O[N+](=O)[O-] + [c]1ccccc1 | 103.0 |
| C-H | CC(CCCc1[c]cccc1)O[N+](=O)[O-] + [H] | 112.3 |
| C-H | CC(CCCc1c[c]ccc1)O[N+](=O)[O-] + [H] | 112.5 |
| C-H | CC(CCCc1cc[c]cc1)O[N+](=O)[O-] + [H] | 113.0 |